Bonds broken and formed, calculated (gas phase, 298.15 K, bond dissociation enthalpies in kJ/mol, ±2 kJ/mol)

O=CCC(O)C=O + CCl -> CCC(O)C=O + O=CCl
Broken: C-C in O=CCC(O)C=O 351.1, C-Cl in CCl 349.7
Formed: C-C in CCC(O)C=O 378.9, C-Cl in O=CCl 347.1
ΔH = 700.8 - 726.0 = -25.2 kJ/mol